**Isomers, computed (isolated molecules, 298.15 K)**

C8H14S (±0.008 eV):

isomer	ΔH relative to the lowest isomer listed (eV)
CS[C@H]1C[C@@H]1C1CCC1	0.000
CS[C@H]1C[C@H]1C1CCC1	0.032

C14H13F3 (±0.012 eV):

isomer	ΔH relative to the lowest isomer listed (eV)
C/C=C/C=C/C=C/c1ccc(C(F)(F)F)cc1	0.000
C/C=C/C=C\C=C\c1ccc(C(F)(F)F)cc1	0.064
C/C=C/C=C/C=C\c1ccc(C(F)(F)F)cc1	0.102
C/C=C/C=C\C=C/c1ccc(C(F)(F)F)cc1	0.171

C8H12N2O (±0.02 eV):

isomer	ΔH relative to the lowest isomer listed (eV)
CC(C)c1ccc(C(N)=O)[nH]1	0.000
C=C(C)CC(=O)NCCC#N	0.965
CC(=O)CN(C)c1cc[nH]c1	1.592
COc1cnccc1N(C)C	1.953
C#CCNC(=O)[C@H](N)C1CC1	3.126

C8H14OSi (±0.009 eV):

isomer	ΔH relative to the lowest isomer listed (eV)
C=C([SiH3])CO/C=C\C1CC1	0.000
C=C([SiH3])CO/C=C/C1CC1	0.029

C8H11NO3 (±0.01 eV):

isomer	ΔH relative to the lowest isomer listed (eV)
C=CC/C=N/OC(=O)CC(C)=O	0.000
C=CC/C=N\OC(=O)CC(C)=O	0.024

C11H21F2N3OS (±0.012 eV):

isomer	ΔH relative to the lowest isomer listed (eV)
ON[C@H]1C[C@@H]2CCCCS[C@]2(C(F)F)CNCN1	0.000
ON[C@H]1C[C@H]2CCCCS[C@]2(C(F)F)CNCN1	0.079
ON[C@H]1C[C@H]2CCCCS[C@@]2(C(F)F)CNCN1	0.094
ON[C@H]1C[C@@H]2CCCCS[C@@]2(C(F)F)CNCN1	0.194